**Reaction energies (computed, isolated molecules, 298.15 K, machine-learned potential, ±0.6 kcal/mol)**

reaction: type; ΔH (kcal/mol); ΔG (kcal/mol)
CN1CCCC1 + ClCl (chlorine) ⇌ CN1CCC(Cl)C1 + Cl (hydrogen chloride): chlorination of a saturated carbon; -30.4; -30.0
COC(=O)C1CCNC1 + ClCl (chlorine) ⇌ COC(=O)C1CCNC1Cl + Cl (hydrogen chloride): chlorination of a saturated carbon; -36.1; -35.6
COC(=O)N1CCCC1 + ClCl (chlorine) ⇌ COC(=O)N1CCCC1Cl + Cl (hydrogen chloride): chlorination of a saturated carbon; -33.3; -32.7